Proton affinities, computed (isolated molecules, 298.15 K, ±2 kJ/mol)

CC(=O)c1nc(CO)cs1

ion formed	atom	proton affinity (kJ/mol)
CC(=O)c1[nH+]c(CO)cs1	N	914
CC(=[OH+])c1nc(CO)cs1	O	864

Nc1ncno1

ion formed	atom	proton affinity (kJ/mol)
Nc1[nH+]cno1	N	865
Nc1nc[nH+]o1	N	849
[NH3+]c1ncno1	N	754

Cc1ccnn1C(CO)Nc1cc[nH]c1

ion formed	atom	proton affinity (kJ/mol)
Cc1cc[nH+]n1C(CO)Nc1cc[nH]c1	N	958
Cc1ccnn1C(CO)[NH2+]c1cc[nH]c1	N	955

CC(=O)Nc1ccncc1Cl

ion formed	atom	proton affinity (kJ/mol)
CC(=O)Nc1cc[nH+]cc1Cl	N	943
CC(=[OH+])Nc1ccncc1Cl	O	849

COCC(=O)Nc1cccc(-c2ccccc2)c1

ion formed	atom	proton affinity (kJ/mol)
COCC(=[OH+])Nc1cccc(-c2ccccc2)c1	O	908

CC(=O)Oc1c[nH]c2cc(S)ccc12

ion formed	atom	proton affinity (kJ/mol)
CC(=[OH+])Oc1c[nH]c2cc(S)ccc12	O	849
CC(=O)Oc1c[nH]c2cc([SH2+])ccc12	S	819
CC(=O)[OH+]c1c[nH]c2cc(S)ccc12	O	769

CC(=O)OCC(C)CC(N)=O

ion formed	atom	proton affinity (kJ/mol)
CC(=O)OCC(C)CC(N)=[OH+]	O	917

CC(=O)Oc1cc(Br)n[nH]1

ion formed	atom	proton affinity (kJ/mol)
CC(=O)Oc1cc(Br)[nH+][nH]1	N	900
CC(=[OH+])Oc1cc(Br)n[nH]1	O	773